## Proton affinities, calculated (gas phase, 298.15 K, ±2 kJ/mol)

### CSCC(=N)B(O)O

| ion formed | atom | proton affinity (kJ/mol) |
| --- | --- | --- |
| CSCC(=[NH2+])B(O)O | N | 946 |
| C[SH+]CC(=N)B(O)O | S | 859 |

### O=C(C=C[N+](=O)[O-])CO

| ion formed | atom | proton affinity (kJ/mol) |
| --- | --- | --- |
| O=[N+]([O-])C=CC(=[OH+])CO | O | 787 |

### C=CCc1ccn[nH]1

| ion formed | atom | proton affinity (kJ/mol) |
| --- | --- | --- |
| C=CCc1cc[nH+][nH]1 | N | 923 |

### CC(=O)N(C(C)=O)C1CCC(C)CC(CO)(C(N)=O)C1

| ion formed | atom | proton affinity (kJ/mol) |
| --- | --- | --- |
| CC(=O)N(C(C)=[OH+])C1CCC(C)CC(CO)(C(N)=O)C1 | O | 956 |
| CC(=O)N(C(C)=O)C1CCC(C)CC(CO)(C(N)=[OH+])C1 | O | 939 |

### CS(=O)(=O)c1cc(Cc2ccccc2)[nH]n1

| ion formed | atom | proton affinity (kJ/mol) |
| --- | --- | --- |
| CS(=O)(=O)c1cc(Cc2ccccc2)[nH][nH+]1 | N | 899 |
| CS(=O)(=[OH+])c1cc(Cc2ccccc2)[nH]n1 | O | 856 |

### N#CC#Cc1ccccc1

| ion formed | atom | proton affinity (kJ/mol) |
| --- | --- | --- |
| [NH+]#CC#Cc1ccccc1 | N | 810 |

### O=C(O)c1cccnc1OO

| ion formed | atom | proton affinity (kJ/mol) |
| --- | --- | --- |
| O=C(O)c1ccc[nH+]c1OO | N | 899 |
| OOc1ncccc1C(O)=[OH+] | O | 839 |
| O=C([OH2+])c1cccnc1OO | O | 747 |

### CC(=O)Nc1ccc2nc(CN)[nH]c2c1

| ion formed | atom | proton affinity (kJ/mol) |
| --- | --- | --- |
| CC(=O)Nc1ccc2[nH+]c(CN)[nH]c2c1 | N | 990 |
| CC(=O)Nc1ccc2nc(C[NH3+])[nH]c2c1 | N | 936 |
| CC(=[OH+])Nc1ccc2nc(CN)[nH]c2c1 | O | 922 |

### OC(=Cc1ccc(Cl)cc1)CC1CC1

| ion formed | atom | proton affinity (kJ/mol) |
| --- | --- | --- |
| [OH2+]C(=Cc1ccc(Cl)cc1)CC1CC1 | O | 798 |

### NS(=O)(=O)c1conn1

| ion formed | atom | proton affinity (kJ/mol) |
| --- | --- | --- |
| NS(=O)(=O)c1con[nH+]1 | N | 780 |
| NS(=O)(=[OH+])c1conn1 | O | 758 |
| NS(=O)(=O)c1co[nH+]n1 | N | 745 |

### NS(=O)(=O)Cc1cccs1

| ion formed | atom | proton affinity (kJ/mol) |
| --- | --- | --- |
| NS(=O)(=[OH+])Cc1cccs1 | O | 809 |